# Isomers (calculated, gas phase, 298.15 K)

## C13H13N7S (±0.04 eV)

isomer: ΔH relative to the lowest isomer listed (eV)
CSc1nc(Cn2cncn2)ncc1/C=C/c1cc[nH]n1: 0.000
c1cc2c(NC[C@@H]3NCc4scnc4N3)cnnc2cn1: 0.209
Nc1nnc2nncnc2c1NCc1cccc(CS)c1: 0.887

## C4H7NO4S (±0.009 eV)

C[S@@](=O)CO/C=C/[N+](=O)[O-]: 0.000
C[S@@](=O)CO/C=C\[N+](=O)[O-]: 0.055

## C7H10O3S (±0.009 eV)

C[S@@](=O)[C@H]1CC[C@H](C=O)C1=O: 0.000
C[S@@](=O)[C@@H]1CC[C@@H](C=O)C1=O: 0.021
C[S@@](=O)[C@H]1CC[C@@H](C=O)C1=O: 0.033
C[S@@](=O)[C@@H]1CC[C@H](C=O)C1=O: 0.039

## C11H9N3O2 (±0.03 eV)

Oc1ccc(/C=N/c2cncnc2O)cc1: 0.000
C=Cc1c(N)ccc(C(=O)NC#N)c1C=O: 0.698
O=C(Cc1cncnn1)Oc1ccccc1: 0.977
c1ccc2oc(NCc3cnoc3)nc2c1: 1.263
O=[N+]([O-])c1cccc2cc3c(nc12)CCN3: 2.395
Nc1ccc(-c2cccnc2[N+](=O)[O-])cc1: 2.466
N#CCC[C@@H](C#N)c1ccc([N+](=O)[O-])cc1: 2.852
O=[N+]([O-])c1ccc(Cc2ccccc2)nn1: 3.650

## C9H9N3 (±0.02 eV)

C=Cc1ccc2nc(N)[nH]c2c1: 0.000
N#C[C@@H]1N[C@@H]1c1ccc(N)cc1: 1.398

## C7H13BrS (±0.008 eV)

CS[C@@H]1CCC[C@@H](Br)C1: 0.000
CS[C@@H]1CCC[C@H](Br)C1: 0.001